**Electron affinities of radicals, calculated (isolated molecules, 298.15 K, machine-learned potential, ±2 kJ/mol)**

radical: anion, electron affinity (kJ/mol)
- [CH2]C(=O)OC(C[SiH3])C(C)C: [CH2-]C(=O)OC(C[SiH3])C(C)C, 188.0
- [CH2]C(=O)OC(C[SiH3])C1CO1: [CH2-]C(=O)OC(C[SiH3])C1CO1, 204.9
- [CH2]C(=O)OC(Cc1ccc(C)cc1)c1ccco1: [CH2-]C(=O)OC(Cc1ccc(C)cc1)c1ccco1, 201.3
- [CH2]C(=O)OC(Cc1cccs1)S(C)=O: [CH2-]C(=O)OC(Cc1cccs1)S(C)=O, 233.0
- CC(=O)O[C](Cc1cccs1)S(C)=O: CC(=O)O[C-](Cc1cccs1)S(C)=O, 187.6
- [CH2]S(=O)C(Cc1cccs1)OC(C)=O: [CH2-]S(=O)C(Cc1cccs1)OC(C)=O, 202.8
- [CH2]C(=O)OC(Cl)CC(F)F: [CH2-]C(=O)OC(Cl)CC(F)F, 241.3
- [CH2]C(=O)OC(Cl)Cc1ccco1: [CH2-]C(=O)OC(Cl)Cc1ccco1, 229.2
- [CH2]C(=O)OC(S)CC1CC1: [CH2-]C(=O)OC(S)CC1CC1, 202.1
- CC(=O)OC([S])CC1CC1: CC(=O)OC([S-])CC1CC1, 244.2
- [CH2]C(=O)OC(S)C[SiH3]: [CH2-]C(=O)OC(S)C[SiH3], 213.3
- CC(=O)OC([S])C[SiH3]: CC(=O)OC([S-])C[SiH3], 261.9
- [CH2]C(=O)OCC(OC(C)=O)c1ccc(F)cc1: [CH2-]C(=O)OCC(OC(C)=O)c1ccc(F)cc1, 215.5
- [CH2]C(=O)OC(COC(C)=O)c1ccc(F)cc1: [CH2-]C(=O)OC(COC(C)=O)c1ccc(F)cc1, 203.2
- [CH2]C(=O)OCC(S)OC(C)=O: [CH2-]C(=O)OCC(S)OC(C)=O, 203.9
- CC(=O)OCC([S])OC(C)=O: CC(=O)OCC([S-])OC(C)=O, 268.4
- [CH2]C(=O)OC(S)COC(C)=O: [CH2-]C(=O)OC(S)COC(C)=O, 216.6
- CCC(CC[NH])OC(C)=O: CCC(CC[NH-])OC(C)=O, 94.6
- [CH2]C(=O)OC(CC)CCN: [CH2-]C(=O)OC(CC)CCN, 189.5